Molecules relaxed and distorted: computed positions (Å); atoms in the order of the SMILES, hydrogens last

## C=CO[C@@H](/C=C\CC(=O)O)Oc1ccccc1

Relaxed:
31
positions
C -1.380 -2.580 3.025
C -1.284 -1.536 2.208
O -1.335 -1.694 0.851
C -1.287 -0.495 0.107
C -2.450 0.397 0.434
C -2.532 1.715 0.249
C -1.473 2.630 -0.293
C -0.781 2.135 -1.535
O -1.174 1.278 -2.282
O 0.362 2.815 -1.749
O -0.096 0.216 0.348
C 1.068 -0.292 -0.181
C 1.182 -1.552 -0.759
C 2.416 -1.948 -1.272
C 3.523 -1.114 -1.201
C 3.394 0.140 -0.607
C 2.172 0.553 -0.100
H -1.504 -3.582 2.643
H -1.325 -2.424 4.090
H -1.145 -0.522 2.558
H -1.325 -0.811 -0.936
H -3.312 -0.130 0.820
H -3.465 2.188 0.526
H -0.707 2.835 0.454
H -1.914 3.595 -0.552
H 0.748 2.451 -2.555
H 0.342 -2.228 -0.789
H 2.504 -2.928 -1.721
H 4.475 -1.435 -1.595
H 4.248 0.799 -0.541
H 2.052 1.527 0.354

6.989 eV higher:
31
positions
C -1.333 -2.496 3.040
C -1.229 -1.524 2.118
O -1.368 -1.701 0.860
C -1.267 -0.554 0.077
C -2.316 0.572 0.514
C -2.503 1.794 0.317
C -1.526 2.716 -0.322
C -0.791 2.109 -1.472
O -1.159 1.284 -2.307
O 0.319 2.733 -1.606
O -0.019 0.125 0.312
C 1.092 -0.269 -0.308
C 1.103 -1.772 -0.696
C 2.408 -1.938 -1.221
C 3.470 -0.988 -1.205
C 3.377 0.065 -0.505
C 2.217 0.645 -0.016
H -1.473 -3.609 2.575
H -1.401 -2.479 4.142
H -1.183 -0.552 2.669
H -1.312 -0.907 -0.926
H -3.467 -0.139 0.690
H -3.497 2.192 0.536
H -0.679 2.820 0.533
H -1.811 3.586 -0.510
H 0.745 2.425 -2.606
H 0.298 -2.250 -0.780
H 2.500 -2.813 -1.707
H 4.489 -1.397 -1.608
H 4.263 0.756 -0.455
H 2.141 1.588 0.210

## C=CC/N=C/SC

Relaxed:
16
positions
C -1.700 1.426 -0.816
C -1.234 0.614 -1.761
C -0.162 -0.416 -1.562
N 0.425 -0.355 -0.238
C 0.269 -1.376 0.497
S 0.882 -1.505 2.121
C 1.672 0.099 2.284
H -1.308 1.394 0.190
H -2.479 2.142 -1.035
H -1.640 0.668 -2.765
H 0.632 -0.238 -2.291
H -0.577 -1.410 -1.781
H -0.270 -2.275 0.181
H 2.110 0.127 3.278
H 0.938 0.892 2.171
H 2.442 0.213 1.527

3.236 eV higher:
16
positions
C -1.625 1.321 -0.734
C -1.243 0.470 -1.701
C -0.184 -0.327 -1.492
N 0.500 -0.330 -0.191
C 0.301 -1.391 0.635
S 0.792 -1.428 2.024
C 1.597 0.072 2.376
H -1.247 1.448 0.223
H -2.544 1.957 -1.042
H -1.521 0.658 -2.758
H 0.648 -0.306 -2.340
H -0.415 -1.420 -1.722
H -0.290 -2.317 0.187
H 2.144 0.044 3.263
H 0.908 0.929 2.099
H 2.342 0.023 1.681

## O=C(O)[C@@H]1O[C@H]1c1ccco1

Relaxed:
17
positions
O -3.130 -1.878 0.964
C -1.990 -2.139 0.708
O -1.362 -3.223 1.181
C -1.129 -1.259 -0.151
O 0.176 -1.773 -0.432
C 0.058 -0.635 0.446
C 0.582 0.641 -0.037
C 1.434 1.539 0.519
C 1.570 2.599 -0.433
C 0.793 2.254 -1.488
O 0.177 1.063 -1.265
H -0.483 -3.244 0.769
H -1.629 -0.759 -0.968
H 0.287 -0.852 1.482
H 1.905 1.456 1.482
H 2.166 3.489 -0.344
H 0.576 2.722 -2.429

0.828 eV higher:
17
positions
O -3.130 -1.878 0.964
C -1.990 -2.139 0.708
O -1.362 -3.223 1.181
C -1.129 -1.259 -0.151
O 0.176 -1.773 -0.432
C 0.058 -0.635 0.446
C 0.582 0.641 -0.037
C 1.434 1.539 0.519
C 1.570 2.599 -0.433
C 0.793 2.254 -1.488
O 0.250 1.206 -1.292
H -0.483 -3.244 0.769
H -1.629 -0.759 -0.968
H 0.287 -0.852 1.482
H 1.905 1.456 1.482
H 2.166 3.489 -0.344
H 0.576 2.722 -2.429